## Computed reaction enthalpies from bond strengths (gas phase, 298.15 K, bond dissociation enthalpies in kcal/mol, ±0.6 kcal/mol)

CSc1ccc(CN)cn1 + BrBr -> NCBr + CSc1ccc(Br)cn1: ΔH -7.7 kcal/mol
  broken: C-C in CSc1ccc(CN)cn1 96.9, Br-Br in BrBr 46.0
  formed: C-Br in NCBr 68.1, C-Br in CSc1ccc(Br)cn1 82.5

CSc1ccc(NC(C)=O)cn1 + Cl -> CSc1ncc(NC(C)=O)cc1Cl + [H][H]: ΔH 15.7 kcal/mol
  broken: C-H in CSc1ccc(NC(C)=O)cn1 113.4, Cl-H in Cl 103.0
  formed: C-Cl in CSc1ncc(NC(C)=O)cc1Cl 96.6, H-H in [H][H] 104.1